**Effects of one substituent, calculated (isolated molecules, 298.15 K, ±2 kJ/mol)**

Bond dissociation enthalpy

substituent	molecule	product	bond dissociation enthalpy (kJ/mol)
hydroxy	Oc1ccc(O)o1	Oc1[c]cc(O)o1 + [H]	506.0
carbamoyl	NC(=O)c1ccc(O)o1	NC(=O)c1c[c]c(O)o1 + [H]	507.3
aminomethyl	NCc1ccc(O)o1	NCc1c[c]c(O)o1 + [H]	507.5
H	Oc1ccco1 (2-hydroxyfuran)	Oc1[c]cco1 + [H]	509.1
ethynyl	C#Cc1ccc(O)o1	C#Cc1c[c]c(O)o1 + [H]	509.9

substituent	molecule	product	bond dissociation enthalpy (kJ/mol)
H	N#CCC(=O)CCO	N#C[CH]C(=O)CCO + [H]	373.5
ethynyl	C#CC(O)CC(=O)CC#N	C#CC(O)CC(=O)[CH]C#N + [H]	373.5
cyanomethyl	N#CCC(=O)CC(O)CC#N	N#C[CH]C(=O)CC(O)CC#N + [H]	373.6
2-furyl	N#CCC(=O)CC(O)c1ccco1	N#C[CH]C(=O)CC(O)c1ccco1 + [H]	373.9
carbamoyl	N#CCC(=O)CC(O)C(N)=O	N#C[CH]C(=O)CC(O)C(N)=O + [H]	378.0

Deprotonation enthalpy

substituent	molecule	product	deprotonation enthalpy (kJ/mol)
cyano	N#Cc1cccc(S(=O)(=O)NCC2CC2)c1	N#Cc1cccc(S(=O)(=O)[N-]CC2CC2)c1	1397.8
methoxycarbonyl	COC(=O)c1cccc(S(=O)(=O)NCC2CC2)c1	COC(=O)c1cccc(S(=O)(=O)[N-]CC2CC2)c1	1419.6
mercapto	O=S(=O)(NCC1CC1)c1cccc(S)c1	O=S(=O)([N-]CC1CC1)c1cccc(S)c1	1426.4
methyl	Cc1cccc(S(=O)(=O)NCC2CC2)c1	Cc1cccc(S(=O)(=O)[N-]CC2CC2)c1	1436.3
amino	Nc1cccc(S(=O)(=O)NCC2CC2)c1	Nc1cccc(S(=O)(=O)[N-]CC2CC2)c1	1440.5